# Isomers, computed (isolated molecules, 298.15 K, ±1 kJ/mol)

## C15H17NO

isomer                            relative enthalpy (kJ/mol)
C=C/C=C(\C(=O)c1ccc(N)cc1)C1CCC1  0.0
C=C/C=C(/C(=O)c1ccc(N)cc1)C1CCC1  2.2

## C7H11Cl

isomer             relative enthalpy (kJ/mol)
C=C(/C=C/Cl)C(C)C  0.0
C=C(/C=C\Cl)C(C)C  9.8

## C18H23F3O

isomer                                                  relative enthalpy (kJ/mol)
FC(F)(F)O[C@@H](CCc1ccccc1)[C@@H]1C[C@@H]2CCCC[C@@H]21  3.0
FC(F)(F)O[C@@H](CCc1ccccc1)[C@@H]1C[C@H]2CCCC[C@H]21    0.0
FC(F)(F)O[C@@H](CCc1ccccc1)[C@@H]1C[C@@H]2CCCC[C@H]21   14.9
FC(F)(F)O[C@@H](CCc1ccccc1)[C@@H]1C[C@H]2CCCC[C@@H]21   44.0

## C6H10O4

isomer                     relative enthalpy (kJ/mol)
CO[C@@H]1C[C@@H](CO)OC1=O  0.0
CO[C@@H]1C[C@H](CO)OC1=O   2.2